## Computed geometry (isolated molecules, Å, at the energy minimum)

### C#C[C@H]1CCC[C@H]2SCCC[C@@H](OC)[C@]2(O)CC1, C15H24O2S

42
C15H24O2S
C 3.3892 2.3884 -1.2749
C 3.2492 1.5183 -0.4505
C 3.0481 0.4572 0.5396
C 2.3398 1.0291 1.7952
C 1.5709 0.0301 2.6627
C 0.0842 -0.1861 2.3425
C -0.2440 -0.9861 1.0722
S -1.7483 -1.9882 1.2797
C -3.0770 -0.7730 1.3864
C -3.5771 -0.3503 0.0193
C -2.5518 0.4268 -0.7927
C -1.2799 -0.3093 -1.2373
O -0.8260 0.3109 -2.4436
C -1.4499 -0.2061 -3.5944
C -0.0848 -0.1892 -0.2602
O 0.0540 1.1929 0.0631
C 1.1910 -0.6728 -0.9654
C 2.4596 -0.8018 -0.1266
H 3.5311 3.1545 -1.9959
H 4.0439 0.1451 0.8683
H 3.1235 1.4848 2.4028
H 1.6664 1.8268 1.5007
H 2.0829 -0.9367 2.6900
H 1.6026 0.4030 3.6886
H -0.3409 -0.7482 3.1748
H -0.4180 0.7806 2.3120
H 0.4692 -1.8106 1.0236
H -2.7327 0.0828 1.9695
H -3.8664 -1.2624 1.9567
H -3.8943 -1.2405 -0.5289
H -4.4614 0.2807 0.1456
H -2.2488 1.3228 -0.2491
H -3.0396 0.7738 -1.7045
H -1.4815 -1.3677 -1.4315
H -2.5377 -0.0957 -3.5561
H -1.2132 -1.2666 -3.7233
H -1.0714 0.3524 -4.4460
H 0.2921 1.6395 -0.7564
H 1.3882 -0.0076 -1.8045
H 0.9771 -1.6567 -1.3955
H 3.2319 -1.1797 -0.7997
H 2.3496 -1.5652 0.6439

Rotational constants (GHz): 0.542, 0.334, 0.244

### C#C[C@H]1CCC[C@@H]2SCCC[C@H](OC)[C@]2(O)CC1, C15H24O2S

42
C15H24O2S
C -5.5050 1.1940 -0.5166
C -4.3839 0.7881 -0.6999
C -3.0086 0.3320 -0.9230
C -2.4770 0.9852 -2.2050
C -1.0590 0.5880 -2.6096
C 0.0750 1.3674 -1.9094
C 1.0058 0.5833 -0.9752
S 1.5213 -0.9308 -1.8427
C 3.0544 -1.3025 -0.9615
C 2.8746 -2.1680 0.2848
C 1.6345 -1.8270 1.1054
C 1.4472 -0.3313 1.3659
O 0.9512 -0.1070 2.6877
C 1.9637 -0.1669 3.6685
C 0.4461 0.3992 0.4442
O 0.3645 1.7337 0.9418
C -0.9264 -0.3032 0.4901
C -2.1604 0.6032 0.3309
H -6.4939 1.5430 -0.3546
H -3.0452 -0.7508 -1.0830
H -2.5365 2.0709 -2.0912
H -3.1629 0.7216 -3.0116
H -0.9340 -0.4894 -2.4806
H -0.9673 0.7604 -3.6818
H -0.3352 2.2014 -1.3394
H 0.7143 1.8017 -2.6776
H 1.9133 1.1795 -0.8532
H 3.7026 -1.8013 -1.6806
H 3.5246 -0.3492 -0.7180
H 2.8167 -3.2164 -0.0101
H 3.7704 -2.0621 0.9034
H 1.7016 -2.3331 2.0692
H 0.7510 -2.2252 0.6109
H 2.4080 0.1944 1.2793
H 2.4518 -1.1447 3.6869
H 2.7225 0.6008 3.4921
H 1.4893 0.0070 4.6299
H 0.2969 1.6430 1.8993
H -0.9988 -0.8054 1.4547
H -0.9324 -1.0924 -0.2641
H -2.8047 0.4559 1.1966
H -1.8701 1.6528 0.3472

Rotational constants (GHz): 0.585, 0.272, 0.215

### C#C[C@H]1CCCC[C@@H](C(F)(F)F)C1, C10H13F3

26
C10H13F3
C -2.4222 -1.0335 2.7934
C -1.8557 -1.0424 1.7288
C -1.1479 -1.0170 0.4462
C -1.7531 0.0477 -0.4867
C -1.2343 1.4691 -0.2691
C 0.0213 1.7762 -1.0843
C 1.3022 1.0676 -0.6550
C 1.1750 -0.4521 -0.5154
C 2.5479 -1.0782 -0.4340
F 3.3022 -0.7788 -1.5003
F 3.2226 -0.6724 0.6509
F 2.4809 -2.4162 -0.3763
C 0.3552 -0.8460 0.7187
H -2.9266 -1.0400 3.7274
H -1.2963 -1.9902 -0.0285
H -2.8346 0.0170 -0.3603
H -1.5567 -0.2401 -1.5221
H -1.0629 1.6524 0.7950
H -2.0096 2.1718 -0.5766
H 0.2137 2.8501 -1.0566
H -0.1875 1.5292 -2.1293
H 1.6363 1.4629 0.3066
H 2.0810 1.3026 -1.3808
H 0.7311 -0.8768 -1.4201
H 0.4952 -0.0836 1.4850
H 0.7226 -1.7792 1.1433

Rotational constants (GHz): 1.200, 0.530, 0.422

### C#C[C@H]1CCCC[C@H](/C=C/[C@H]2C[C@H](SC(F)F)[C@H]2C)C1, C17H24F2S

44
C17H24F2S
C -4.6698 3.0796 -0.0320
C -3.5783 3.1043 0.4815
C -2.2505 3.1326 1.1003
C -2.2461 2.5383 2.5190
C -3.0280 1.2418 2.7219
C -2.8784 0.1737 1.6338
C -1.5091 0.0791 0.9585
C -1.3441 1.0482 -0.2124
C -0.1943 0.7034 -1.1201
C 0.7570 -0.2055 -0.8979
C 1.8932 -0.4614 -1.8292
C 3.2568 -0.6089 -1.0989
C 3.0399 -2.1327 -1.1048
S 4.4069 -3.2534 -1.4468
C 5.0896 -3.3812 0.1978
F 4.2022 -3.9071 1.0813
F 5.4352 -2.1681 0.7006
C 2.0410 -1.9563 -2.2650
C 0.8353 -2.8625 -2.3374
C -1.1714 2.5151 0.1972
H -5.6311 3.0632 -0.4820
H -1.9784 4.1869 1.2014
H -2.6419 3.2824 3.2117
H -1.1994 2.3895 2.7934
H -4.0882 1.4797 2.8209
H -2.7166 0.8253 3.6823
H -3.1220 -0.7922 2.0792
H -3.6250 0.3455 0.8566
H -0.7035 0.2190 1.6867
H -1.3961 -0.9331 0.5656
H -2.2601 0.9866 -0.8122
H -0.1299 1.2960 -2.0302
H 0.7270 -0.8008 0.0098
H 1.8672 0.2532 -2.6512
H 4.0899 -0.3324 -1.7423
H 3.3651 -0.1269 -0.1301
H 2.5312 -2.4782 -0.2055
H 5.9727 -4.0159 0.1709
H 2.5912 -1.9746 -3.2093
H 1.1389 -3.8887 -2.5455
H 0.1552 -2.5421 -3.1267
H 0.2824 -2.8555 -1.3983
H -0.2159 2.6177 0.7196
H -1.0998 3.1163 -0.7122

Rotational constants (GHz): 0.650, 0.106, 0.101